Bonds broken and formed, computed (isolated molecules, 298.15 K, bond dissociation enthalpies in kJ/mol, ±2 kJ/mol)

CNC(=O)CN(C)C + hydrogen chloride, Cl -> CNC(=O)CCl + dimethylamine, CNC: ΔH 28 kJ/mol
  broken: C-N in CNC(=O)CN(C)C 327, Cl-H in hydrogen chloride, Cl 431
  formed: C-Cl in CNC(=O)CCl 337, N-H in dimethylamine, CNC 393